Calculated effects of one substituent (gas phase)

Length of the C-C bond:

| substituent | molecule | length of the C-C bond (Å) |
| --- | --- | --- |
| carboxy | CC(C)(C)CC(=O)SCC(=O)O | 1.506 |
| 4-methylphenyl | Cc1ccc(CSC(=O)CC(C)(C)C)cc1 | 1.507 |
| 4-methoxyphenyl | COc1ccc(CSC(=O)CC(C)(C)C)cc1 | 1.507 |
| difluoromethyl | CC(C)(C)CC(=O)SCC(F)F | 1.508 |
| methyl | CCSC(=O)CC(C)(C)C | 1.509 |
| H | CSC(=O)CC(C)(C)C | 1.510 |

Length of the C:O bond:

| substituent | molecule | length of the C:O bond (Å) |
| --- | --- | --- |
| fluoro | CCc1cc(F)on1 | 1.321 |
| nitro | CCc1cc([N+](=O)[O-])on1 | 1.328 |
| acetoxy | CCc1cc(OC(C)=O)on1 | 1.332 |
| chloro | CCc1cc(Cl)on1 | 1.335 |
| trifluoromethyl | CCc1cc(C(F)(F)F)on1 | 1.337 |
| dimethylamino | CCc1cc(N(C)C)on1 | 1.340 |
| mercapto | CCc1cc(S)on1 | 1.341 |
| benzyl | CCc1cc(Cc2ccccc2)on1 | 1.344 |
| methylthio | CCc1cc(SC)on1 | 1.344 |
| ethyl | CCc1cc(CC)on1 | 1.344 |
| vinyl | C=Cc1cc(CC)no1 | 1.346 |
| acetyl | CCc1cc(C(C)=O)on1 | 1.347 |

Length of the C=O bond:

| substituent | molecule | length of the C=O bond (Å) |
| --- | --- | --- |
| cyano | CP(C)CN(C=O)CC#N | 1.212 |
| formyl | CP(C)CN(C=O)CC=O | 1.214 |
| dimethylamino | CN(C)CN(C=O)CP(C)C | 1.216 |
| 4-methylphenyl | Cc1ccc(CN(C=O)CP(C)C)cc1 | 1.216 |
| H | CN(C=O)CP(C)C | 1.217 |
| carboxymethyl | CP(C)CN(C=O)CCC(=O)O | 1.218 |